Relaxed molecules, calculated positions (Å). Atoms in the order of the SMILES, hydrogens last

atom x y z
C1 2.459 0.800 2.850
S2 1.087 0.158 1.945
O3 -0.045 0.996 2.222
O4 1.004 -1.259 2.166
C5 1.589 0.395 0.237
O6 1.780 1.745 -0.060
C7 0.635 2.423 -0.543
O8 0.359 2.058 -1.864
C9 -0.995 1.641 -2.110
C10 -1.265 0.274 -1.566
C11 -0.753 -0.852 -2.216
C12 -0.826 -2.108 -1.634
C13 -1.411 -2.271 -0.374
N14 -1.486 -3.529 0.219
C15 -1.962 -1.157 0.260
C16 -1.890 0.095 -0.334
H17 3.335 0.187 2.657
H18 2.618 1.831 2.546
H19 2.178 0.746 3.899
H20 0.821 -0.091 -0.368
H21 2.534 -0.131 0.118
H22 0.918 3.473 -0.508
H23 -0.218 2.229 0.108
H24 -1.091 1.664 -3.193
H25 -1.690 2.372 -1.689
H26 -0.264 -0.735 -3.174
H27 -0.416 -2.969 -2.147
H28 -0.785 -4.175 -0.102
H29 -1.510 -3.497 1.226
H30 -2.417 -1.267 1.235
H31 -2.292 0.950 0.194

SMILES: CS(=O)(=O)COCOCc1ccc(N)cc1


atom x y z
C1 0.405 -3.089 0.078
C2 0.162 -1.956 0.731
C3 0.900 -0.675 0.476
C4 1.714 -0.327 1.706
F5 2.356 0.888 1.505
N6 -0.022 0.423 0.233
C7 -0.909 0.332 -0.807
C8 -1.557 1.310 -1.464
C9 -1.423 2.765 -1.240
F10 -2.557 3.317 -0.778
F11 -1.130 3.419 -2.376
F12 -0.458 3.080 -0.355
H13 -0.128 -3.999 0.313
H14 1.146 -3.136 -0.709
H15 -0.593 -1.916 1.507
H16 1.592 -0.816 -0.363
H17 2.471 -1.085 1.891
H18 1.065 -0.218 2.575
H19 0.372 1.334 0.399
H20 -1.133 -0.687 -1.097
H21 -2.272 1.038 -2.224

SMILES: C=C[C@H](CF)N/C=C\C(F)(F)F


atom x y z
C1 1.009 3.454 0.589
C2 0.802 2.002 0.262
C3 0.453 1.600 -1.025
C4 0.233 0.257 -1.317
C5 0.359 -0.723 -0.334
C6 0.070 -2.165 -0.648
C7 -1.348 -2.569 -0.258
O8 -2.324 -1.721 -0.795
O9 -1.402 -2.587 1.149
C10 0.712 -0.321 0.955
C11 0.931 1.019 1.245
H12 1.411 3.996 -0.265
H13 0.067 3.927 0.868
H14 1.698 3.573 1.425
H15 0.359 2.341 -1.808
H16 -0.033 -0.034 -2.326
H17 0.762 -2.823 -0.123
H18 0.180 -2.340 -1.718
H19 -1.582 -3.556 -0.660
H20 -2.059 -0.816 -0.592
H21 -2.314 -2.757 1.393
H22 0.807 -1.065 1.733
H23 1.209 1.309 2.250

SMILES: Cc1ccc(CC(O)O)cc1


atom x y z
N1 4.252 3.009 0.965
C2 3.418 2.218 0.820
C3 2.379 1.245 0.645
C4 2.166 0.670 -0.608
C5 1.155 -0.267 -0.770
C6 0.348 -0.643 0.304
C7 -0.780 -1.620 0.115
C8 -2.156 -0.943 0.147
C9 -2.277 0.157 -0.902
Br10 -4.043 0.974 -0.825
C11 -2.044 -0.344 -2.251
N12 -1.805 -0.780 -3.296
C13 0.575 -0.060 1.553
C14 1.580 0.877 1.730
H15 2.789 0.957 -1.442
H16 0.987 -0.710 -1.743
H17 -0.757 -2.370 0.906
H18 -0.656 -2.147 -0.832
H19 -2.333 -0.487 1.120
H20 -2.938 -1.682 -0.023
H21 -1.577 0.965 -0.707
H22 -0.040 -0.345 2.397
H23 1.755 1.324 2.697

SMILES: N#Cc1ccc(CC[C@H](Br)C#N)cc1